Computed isomers (isolated molecules, 298.15 K, ±1.9 kJ/mol)

C4H2F2N2

| isomer | ΔH relative to the lowest isomer listed (kJ/mol) |
| --- | --- |
| Fc1ccnc(F)n1 | 0 |
| Fc1cnc(F)nc1 | 41 |
| Fc1cnc(F)cn1 | 44 |
| Fc1ccc(F)nn1 | 123 |

C9H10O

| isomer | ΔH relative to the lowest isomer listed (kJ/mol) |
| --- | --- |
| c1ccc2c(c1)CCOC2 | 0 |
| C=Cc1cccc(O)c1C | 16 |

C10H8O2

| isomer | ΔH relative to the lowest isomer listed (kJ/mol) |
| --- | --- |
| Cc1ccc2cc(C=O)oc2c1 | 0 |
| C#CCOc1cccc(C=O)c1 | 200 |
| CC#CC(=C=O)Cc1ccco1 | 268 |